**Conformers (computed, gas phase, atoms numbered as in the SMILES, hydrogens last, from a machine-learned potential, ±0.4 kJ/mol)**

C=C[C@@H](OC(C)=O)S/C=C\P(C)C

conformer,shape,energy above the lowest (kJ/mol)
1,C1-C2-C3-O4 -1°; C2-C3-O4-C5 -152°; C3-O4-C5-C6 -175°; C2-C3-S8-C9 -56°; C3-S8-C9-C10 179°,0.00
2,C1-C2-C3-O4 -6°; C2-C3-O4-C5 -141°; C3-O4-C5-C6 -178°; C2-C3-S8-C9 156°; C3-S8-C9-C10 178°,0.56
3,C1-C2-C3-O4 127°; C2-C3-O4-C5 -138°; C3-O4-C5-C6 -178°; C2-C3-S8-C9 175°; C3-S8-C9-C10 153°,2.53
4,C1-C2-C3-O4 127°; C2-C3-O4-C5 -137°; C3-O4-C5-C6 -176°; C2-C3-S8-C9 174°; C3-S8-C9-C10 150°,2.59
5,C1-C2-C3-O4 122°; C2-C3-O4-C5 -137°; C3-O4-C5-C6 -178°; C2-C3-S8-C9 168°; C3-S8-C9-C10 164°,3.67

CC(C)(C)c1ncn(C(=O)O)c1C(=O)O

conformer,shape,energy above the lowest (kJ/mol)
1,C1-C2-C5-N6 118°; C7-N8-C9-O10 0°; N8-C9-O11-H26 0°; N8-C12-C13-O14 0°; C12-C13-O15-H27 -180°; hydrogen bond O11-H···O14 1.51 Å,0.00
2,C1-C2-C5-N6 130°; C7-N8-C9-O10 154°; N8-C9-O11-H26 177°; N8-C12-C13-O14 140°; C12-C13-O15-H27 177°,12.01
3,C1-C2-C5-N6 5°; C7-N8-C9-O10 -28°; N8-C9-O11-H26 179°; N8-C12-C13-O14 147°; C12-C13-O15-H27 179°,14.32
4,C1-C2-C5-N6 21°; C7-N8-C9-O10 158°; N8-C9-O11-H26 178°; N8-C12-C13-O14 -54°; C12-C13-O15-H27 179°,16.04
5,C1-C2-C5-N6 -131°; C7-N8-C9-O10 165°; N8-C9-O11-H26 178°; N8-C12-C13-O14 -156°; C12-C13-O15-H27 -7°; hydrogen bond O15-H···O10 1.64 Å,19.82